# Calculated conformers (isolated molecules, atoms numbered as in the SMILES, hydrogens last, from a machine-learned potential, ±0.004 eV)

## C=C[C@@H](O)O/C=C\c1ccc(C(F)(F)F)cc1

conformer	shape	relative energy (eV)
1	C1-C2-C3-O4 16°; C2-C3-O4-H22 54°; C2-C3-O5-C6 170°; C3-O5-C6-C7 179°; C6-C7-C8-C9 -179°	0.000
2	C1-C2-C3-O4 15°; C2-C3-O4-H22 54°; C2-C3-O5-C6 170°; C3-O5-C6-C7 173°; C6-C7-C8-C9 3°	0.001
3	C1-C2-C3-O4 -116°; C2-C3-O4-H22 50°; C2-C3-O5-C6 176°; C3-O5-C6-C7 -178°; C6-C7-C8-C9 13°	0.020
4	C1-C2-C3-O4 9°; C2-C3-O4-H22 -173°; C2-C3-O5-C6 -60°; C3-O5-C6-C7 -178°; C6-C7-C8-C9 177°	0.031
5	C1-C2-C3-O4 9°; C2-C3-O4-H22 -173°; C2-C3-O5-C6 -61°; C3-O5-C6-C7 177°; C6-C7-C8-C9 -3°	0.032

## C=CC/C=C\OCO

conformer	shape	relative energy (eV)
1	C1-C2-C3-C4 119°; C2-C3-C4-C5 116°; C4-C5-O6-C7 180°; C5-O6-C7-O8 69°; O6-C7-O8-H18 63°	0.000
2	C1-C2-C3-C4 8°; C2-C3-C4-C5 -115°; C4-C5-O6-C7 -180°; C5-O6-C7-O8 68°; O6-C7-O8-H18 64°	0.004
3	C1-C2-C3-C4 -122°; C2-C3-C4-C5 116°; C4-C5-O6-C7 -175°; C5-O6-C7-O8 68°; O6-C7-O8-H18 62°	0.020
4	C1-C2-C3-C4 -119°; C2-C3-C4-C5 95°; C4-C5-O6-C7 -164°; C5-O6-C7-O8 67°; O6-C7-O8-H18 59°	0.025
5	C1-C2-C3-C4 118°; C2-C3-C4-C5 114°; C4-C5-O6-C7 150°; C5-O6-C7-O8 -77°; O6-C7-O8-H18 72°	0.057

## CN(CS(C)(=O)=O)C(=O)CBr

conformer	shape	relative energy (eV)
1	C1-N2-C3-S4 77°; N2-C3-S4-C5 63°; C1-N2-C8-O9 -175°; N2-C8-C10-Br11 -76°	0.000
2	C1-N2-C3-S4 87°; N2-C3-S4-C5 70°; C1-N2-C8-O9 -179°; N2-C8-C10-Br11 72°	0.008
3	C1-N2-C3-S4 92°; N2-C3-S4-C5 -59°; C1-N2-C8-O9 -3°; N2-C8-C10-Br11 -74°	0.102
4	C1-N2-C3-S4 79°; N2-C3-S4-C5 73°; C1-N2-C8-O9 -173°; N2-C8-C10-Br11 -175°	0.110
5	C1-N2-C3-S4 81°; N2-C3-S4-C5 -179°; C1-N2-C8-O9 2°; N2-C8-C10-Br11 -71°	0.112

## N#Cc1ccc([C@@H](c2ccccc2)[N+](=O)[O-])cc1

conformer	shape	relative energy (eV)
1	C5-C6-C7-C8 -162°; C6-C7-C8-C9 57°; C6-C7-N14-O15 126°	0.000
2	C5-C6-C7-C8 -36°; C6-C7-C8-C9 91°; C6-C7-N14-O15 138°	0.003
3	C5-C6-C7-C8 -32°; C6-C7-C8-C9 -94°; C6-C7-N14-O15 138°	0.004
4	C5-C6-C7-C8 117°; C6-C7-C8-C9 172°; C6-C7-N14-O15 105°	0.015
5	C5-C6-C7-C8 101°; C6-C7-C8-C9 -105°; C6-C7-N14-O15 29°	0.112

## C[C@@H](CN)O/C(=N/O)n1nnc(Cl)n1

conformer	shape	relative energy (eV)
1	C1-C2-C3-N4 -177°; C2-C3-N4-H21 177°; C1-C2-O5-C6 87°; C2-O5-C6-N7 -12°; C6-N7-O8-H23 -178°	0.000
2	C1-C2-C3-N4 -177°; C2-C3-N4-H21 177°; C1-C2-O5-C6 90°; C2-O5-C6-N7 -16°; C6-N7-O8-H23 -178°	0.003
3	C1-C2-C3-N4 179°; C2-C3-N4-H21 -58°; C1-C2-O5-C6 83°; C2-O5-C6-N7 -9°; C6-N7-O8-H23 9°; hydrogen bond O8-H···N14 1.84 Å	0.056
4	C1-C2-C3-N4 58°; C2-C3-N4-H21 68°; C1-C2-O5-C6 78°; C2-O5-C6-N7 4°; C6-N7-O8-H23 -2°; hydrogen bond O8-H···N14 1.83 Å	0.071
5	C1-C2-C3-N4 178°; C2-C3-N4-H21 72°; C1-C2-O5-C6 159°; C2-O5-C6-N7 -51°; C6-N7-O8-H23 10°; hydrogen bond O8-H···N14 1.83 Å	0.080

## C[Si](C)(C)[C@@H]1C=C(C2CCC2)C1

conformer	shape	relative energy (eV)
1	C1-Si2-C5-C6 168°; C6-C7-C8-C9 129°	0.000
2	C1-Si2-C5-C6 -73°; C6-C7-C8-C9 -8°	0.017
3	C1-Si2-C5-C6 -70°; C6-C7-C8-C9 -127°	0.031
4	C1-Si2-C5-C6 47°; C6-C7-C8-C9 104°	0.035